# Enthalpies of homolysis (computed, gas phase, 298.15 K, ±0.02 eV)

## CCCN=CCN

bond: radicals formed; enthalpy of homolysis (eV)
- C-H: [CH2]CCN=CCN + [H]; 4.398
- N-H: CCCN=CC[NH] + [H]; 4.338
- C-H: C[CH]CN=CCN + [H]; 4.311
- C-H: CCCN=[C]CN + [H]; 4.193
- C-C: [CH3] + [CH2]CN=CCN; 3.908
- C-H: CC[CH]N=CCN + [H]; 3.784
- C-C: [CH]=NCCC + [CH2]N; 3.598
- C-C: [CH2]C + [CH2]N=CCN; 3.391
- C-H: CCCN=C[CH]N + [H]; 3.293
- C-N: [CH2]CC + [N]=CCN; 3.283
- C-N: [CH2]C=NCCC + [NH2]; 3.242

## CCCN=CCNC(C)=O

- N-H: CCCN=CC[N]C(C)=O + [H]; 4.831
- C-H: [CH2]CCN=CCNC(C)=O + [H]; 4.421
- C-H: C[CH]CN=CCNC(C)=O + [H]; 4.327
- C-H: CCCN=[C]CNC(C)=O + [H]; 4.290
- C-H: [CH2]C(=O)NCC=NCCC + [H]; 4.268
- C-N: CCCN=CC[NH] + C[C]=O; 4.261
- C-C: [CH3] + [CH2]CN=CCNC(C)=O; 3.927
- C-C: CCCN=CCN[C]=O + [CH3]; 3.848
- C-H: CC[CH]N=CCNC(C)=O + [H]; 3.785
- C-N: [CH2]C=NCCC + CC([NH])=O; 3.752
- C-C: [CH]=NCCC + [CH2]NC(C)=O; 3.717
- C-H: CCCN=C[CH]NC(C)=O + [H]; 3.454
- C-C: [CH2]C + [CH2]N=CCNC(C)=O; 3.415
- C-N: [CH2]CC + CC(=O)NCC=[N]; 3.407

## CCCN=CCOC(C)=O

- C-H: [CH2]CCN=CCOC(C)=O + [H]; 4.397
- C-O: CCCN=CC[O] + C[C]=O; 4.317
- C-H: C[CH]CN=CCOC(C)=O + [H]; 4.313
- C-H: [CH2]C(=O)OCC=NCCC + [H]; 4.272
- C-H: CCCN=[C]COC(C)=O + [H]; 4.189
- C-C: CCCN=CCO[C]=O + [CH3]; 4.108
- C-C: [CH3] + [CH2]CN=CCOC(C)=O; 3.912
- C-C: [CH]=NCCC + [CH2]OC(C)=O; 3.805
- C-H: CCCN=C[CH]OC(C)=O + [H]; 3.745
- C-H: CC[CH]N=CCOC(C)=O + [H]; 3.735
- C-C: [CH2]C + [CH2]N=CCOC(C)=O; 3.357
- C-N: [CH2]CC + CC(=O)OCC=[N]; 3.304
- C-O: [CH2]C=NCCC + CC([O])=O; 3.286